**Computed conformers (gas phase, atoms numbered as in the SMILES, hydrogens last, ±0.1 kcal/mol)**

**N#C[C@@]1(C=O)CCCS[C@@H]1C(=O)N[C@H]1N[C@@H]2NCCC[C@@H]2O1**

conformer,shape,ΔE (kcal/mol)
1,C2-C3-C4-O5 96°; S9-C10-C11-O12 -153°; C10-C11-N13-C14 -177°; C11-N13-C14-N15 70°,0.00
2,C2-C3-C4-O5 97°; S9-C10-C11-O12 -158°; C10-C11-N13-C14 172°; C11-N13-C14-N15 142°,1.13
3,C2-C3-C4-O5 -108°; S9-C10-C11-O12 -82°; C10-C11-N13-C14 -177°; C11-N13-C14-N15 175°,1.59
4,C2-C3-C4-O5 96°; S9-C10-C11-O12 -128°; C10-C11-N13-C14 173°; C11-N13-C14-N15 127°; C2 on C3 equatorial; C4 on C3 axial; C11 on C10 equatorial; N15 on C16 equatorial; O22 on C21 axial,2.42

**N#C[C@@]1(C=O)CCCS[C@@H]1C(=O)N[C@H]1N[C@H]2NCCC[C@H]2O1**

conformer,shape,ΔE (kcal/mol)
1,C2-C3-C4-O5 -65°; S9-C10-C11-O12 -133°; C10-C11-N13-C14 -179°; C11-N13-C14-N15 59°; C2 on C3 axial; C4 on C3 equatorial; C11 on C10 axial; N15 on C16 equatorial; O22 on C21 axial,0.00
2,C2-C3-C4-O5 96°; S9-C10-C11-O12 -152°; C10-C11-N13-C14 -173°; C11-N13-C14-N15 75°; C2 on C3 axial; C4 on C3 equatorial; C11 on C10 axial; N15 on C16 equatorial; O22 on C21 axial,0.80
3,C2-C3-C4-O5 98°; S9-C10-C11-O12 -159°; C10-C11-N13-C14 174°; C11-N13-C14-N15 147°; C2 on C3 axial; C4 on C3 equatorial; C11 on C10 axial; N15 on C16 equatorial; O22 on C21 axial,1.03
4,C2-C3-C4-O5 -60°; S9-C10-C11-O12 -145°; C10-C11-N13-C14 176°; C11-N13-C14-N15 137°; C2 on C3 axial; C4 on C3 equatorial; C11 on C10 axial; N15 on C16 equatorial; O22 on C21 axial,1.50

**N#C[C@@]1(C=O)NC[C@@H](F)[C@@H]1NO**

conformer,shape,ΔE (kcal/mol)
1,C2-C3-C4-O5 -58°; C8-C10-N11-O12 -65°; C10-N11-O12-H20 136°,0.00
2,C2-C3-C4-O5 128°; C8-C10-N11-O12 -46°; C10-N11-O12-H20 -141°; hydrogen bond N6-H···O5 2.13 Å,0.25
3,C2-C3-C4-O5 134°; C8-C10-N11-O12 166°; C10-N11-O12-H20 140°; hydrogen bond N6-H···O5 2.14 Å,0.72
4,C2-C3-C4-O5 -160°; C8-C10-N11-O12 -167°; C10-N11-O12-H20 -121°; hydrogen bond N11-H···O5 2.20 Å,0.78
5,C2-C3-C4-O5 -27°; C8-C10-N11-O12 -50°; C10-N11-O12-H20 -132°,1.48

**N#C[C@@]1(C=O)NC[C@H](F)[C@H]1NO**

conformer,shape,ΔE (kcal/mol)
1,C2-C3-C4-O5 125°; C8-C10-N11-O12 43°; C10-N11-O12-H20 115°,0.00
2,C2-C3-C4-O5 141°; C8-C10-N11-O12 178°; C10-N11-O12-H20 127°; hydrogen bond N6-H···O5 2.19 Å,0.34
3,C2-C3-C4-O5 113°; C8-C10-N11-O12 -58°; C10-N11-O12-H20 -124°,1.09
4,C2-C3-C4-O5 -64°; C8-C10-N11-O12 -77°; C10-N11-O12-H20 134°,1.35
5,C2-C3-C4-O5 -73°; C8-C10-N11-O12 63°; C10-N11-O12-H20 -136°,1.50

**N#C[C@@]1(CC(=O)[C@@H]2CCC[C@@H](NO)[C@H](Cl)C2)CN[C@@H](CO)C[C@H]1Cl**

conformer,shape,ΔE (kcal/mol)
1,C2-C3-C4-C5 51°; C3-C4-C5-O6 79°; C4-C5-C7-C8 -78°; C10-C11-N12-O13 -73°; C11-N12-O13-H36 128°; C2 on C3 axial; C4 on C3 equatorial; C20 on C19 equatorial; Cl24 on C23 equatorial,0.00
2,C2-C3-C4-C5 -172°; C3-C4-C5-O6 -16°; C4-C5-C7-C8 -174°; C10-C11-N12-O13 76°; C11-N12-O13-H36 74°; C2 on C3 axial; C4 on C3 equatorial; C20 on C19 equatorial; Cl24 on C23 equatorial,4.28
3,C2-C3-C4-C5 50°; C3-C4-C5-O6 38°; C4-C5-C7-C8 -161°; C10-C11-N12-O13 71°; C11-N12-O13-H36 -125°; C2 on C3 axial; C4 on C3 equatorial; C20 on C19 equatorial; Cl24 on C23 equatorial,5.05
4,C2-C3-C4-C5 50°; C3-C4-C5-O6 43°; C4-C5-C7-C8 77°; C10-C11-N12-O13 -61°; C11-N12-O13-H36 -123°; C2 on C3 axial; C4 on C3 equatorial; C20 on C19 equatorial; Cl24 on C23 equatorial,6.41
5,C2-C3-C4-C5 -49°; C3-C4-C5-O6 36°; C4-C5-C7-C8 76°; C10-C11-N12-O13 71°; C11-N12-O13-H36 -125°; C2 on C3 axial; C4 on C3 equatorial; C20 on C19 equatorial; Cl24 on C23 equatorial,6.47

**N#C[C@@]1(CC(=O)[C@@H]2CCC[C@H](NO)[C@@H](Cl)C2)CN[C@@H](CO)C[C@H]1Cl**

conformer,shape,ΔE (kcal/mol)
1,C2-C3-C4-C5 60°; C3-C4-C5-O6 78°; C4-C5-C7-C8 -55°; C10-C11-N12-O13 -68°; C11-N12-O13-H36 128°; C2 on C3 axial; C4 on C3 equatorial; C20 on C19 equatorial; Cl24 on C23 equatorial,0.00
2,C2-C3-C4-C5 78°; C3-C4-C5-O6 111°; C4-C5-C7-C8 -73°; C10-C11-N12-O13 -75°; C11-N12-O13-H36 129°; C2 on C3 axial; C4 on C3 equatorial; C20 on C19 equatorial; Cl24 on C23 equatorial,0.87
3,C2-C3-C4-C5 49°; C3-C4-C5-O6 25°; C4-C5-C7-C8 90°; C10-C11-N12-O13 -171°; C11-N12-O13-H36 -118°; C2 on C3 axial; C4 on C3 equatorial; C20 on C19 equatorial; Cl24 on C23 equatorial; hydrogen bond O21-H···N18 2.29 Å,2.33
4,C2-C3-C4-C5 68°; C3-C4-C5-O6 81°; C4-C5-C7-C8 108°; C10-C11-N12-O13 -59°; C11-N12-O13-H36 -126°; C2 on C3 axial; C4 on C3 equatorial; C20 on C19 equatorial; Cl24 on C23 equatorial,4.51